Reaction enthalpies from bond strengths, computed (gas phase, 298.15 K, bond dissociation enthalpies in kcal/mol, from a machine-learned potential, ±0.5 kcal/mol)

NCC(CC1CCC1)C1CO1 + C (methane) → CC1CCC1 (methylcyclobutane) + CC(CN)C1CO1
Broken: C-C in NCC(CC1CCC1)C1CO1 90.6, C-H in C (methane) 104.7
Formed: C-C in CC1CCC1 (methylcyclobutane) 90.5, C-H in CC(CN)C1CO1 101.9
ΔH = 195.3 - 192.4 = 2.9 kcal/mol

NCC(CN)CN + Cl (hydrogen chloride) → NCCl + NCCCN
Broken: C-C in NCC(CN)CN 81.7, Cl-H in Cl (hydrogen chloride) 103.0
Formed: C-Cl in NCCl 81.9, C-H in NCCCN 99.8
ΔH = 184.7 - 181.7 = 3.0 kcal/mol